Calculated geometry of CC(C)CNCN(C)C, C7H18N2 (gas phase, Å, at the energy minimum)

Rotational constants (GHz): 4.018, 0.584, 0.568

27
CC(C)CNCN(C)C
C -3.309 1.389 0.611
C -2.226 0.764 -0.259
C -1.957 1.632 -1.482
C -0.964 0.550 0.565
N 0.089 -0.105 -0.194
C 1.261 -0.370 0.614
N 2.296 -0.974 -0.197
C 3.554 -1.003 0.524
C 1.922 -2.317 -0.609
H -4.238 1.503 0.054
H -3.002 2.379 0.953
H -3.514 0.778 1.491
H -2.565 -0.218 -0.598
H -2.880 1.833 -2.025
H -1.531 2.593 -1.182
H -1.267 1.153 -2.176
H -1.202 -0.088 1.420
H -0.641 1.522 0.976
H 0.383 0.486 -0.962
H 1.682 0.543 1.060
H 0.955 -1.028 1.445
H 3.497 -1.606 1.444
H 4.325 -1.431 -0.113
H 3.852 0.009 0.793
H 2.677 -2.711 -1.286
H 0.964 -2.285 -1.120
H 1.838 -2.998 0.253